**Vibrations of O[C@H](c1cccnn1)[C@]1(Cl)NN[C@@H]2SCC[C@@H]21, C10H13ClN4OS (calculated, isolated molecules, harmonic)**

Harmonic vibrations (cm^-1): 36, 57, 62, 88, 127, 149, 178, 203, 221, 252, 287, 295, 314, 349, 373, 396, 437, 480, 499, 514, 582, 631, 644, 668, 681, 704, 766, 783, 809, 811, 834, 871, 905, 907, 931, 949, 969, 1001, 1012, 1018, 1033, 1065, 1068, 1092, 1110, 1114, 1131, 1153, 1179, 1182, 1201, 1203, 1220, 1232, 1250, 1276, 1286, 1309, 1313, 1321, 1355, 1377, 1418, 1432, 1438, 1483, 1484, 1495, 1508, 1605, 1630, 3042, 3048, 3071, 3105, 3117, 3125, 3134, 3194, 3210, 3234, 3497, 3535, 3794
Zero-point energy: 148.5 kcal/mol
Entropy at 298.15 K (vibrations below 60 cm^-1 counted as 60): 512.3 J/(mol K)
Rotational constants (GHz): 0.730, 0.278, 0.237